Reaction thermochemistry (calculated, isolated molecules, 298.15 K, machine-learned potential, ±0.6 kcal/mol)

reaction: heat of reaction (kcal/mol), Gibbs energy of reaction (kcal/mol), log10 K
OCCCC=CC1CC1 + C=CC=C → OCCCC1CC=CCC1C1CC1: -37.5, -22.7, 16.7
OCCCC=CC1CC1 → C=CCC=CC1CC1 + O: 9.6, -2.0, 1.5